Effects of one substituent, calculated (gas phase, 298.15 K, machine-learned potential, ±2 kJ/mol)

**Bond dissociation enthalpy**

| substituent | molecule | product | bond dissociation enthalpy (kJ/mol) |
| --- | --- | --- | --- |
| trimethylsilyl | C[Si](C)(C)CPC=O | C[Si](C)(C)C[P]C=O + [H] | 325.1 |
| H | CPC=O | C[P]C=O + [H] | 333.8 |
| 4-methoxyphenyl | COc1ccc(CPC=O)cc1 | COc1ccc(C[P]C=O)cc1 + [H] | 334.4 |
| carbamoyl | NC(=O)CPC=O | NC(=O)C[P]C=O + [H] | 335.3 |
| vinyl | C=CCPC=O | C=CC[P]C=O + [H] | 336.0 |
| 2-oxopropyl | CC(=O)CCPC=O | CC(=O)CC[P]C=O + [H] | 336.4 |

**Deprotonation enthalpy**

| substituent | molecule | product | deprotonation enthalpy (kJ/mol) |
| --- | --- | --- | --- |
| nitro | CC(C)(C[N+](=O)[O-])C(N)=O | CC(C)([CH-][N+](=O)[O-])C(N)=O | 1428.6 |
| formyl | CC(C)(CC=O)C(N)=O | CC(C)([CH-]C=O)C(N)=O | 1445.7 |
| acetyl | CC(=O)CC(C)(C)C(N)=O | CC(=O)[CH-]C(C)(C)C(N)=O | 1457.8 |
| carboxy | CC(C)(CC(=O)O)C(N)=O | CC(C)([CH-]C(=O)O)C(N)=O | 1472.6 |
| methoxycarbonyl | COC(=O)CC(C)(C)C(N)=O | COC(=O)[CH-]C(C)(C)C(N)=O | 1488.7 |
| methylsulfonyl | CC(C)(CS(C)(=O)=O)C(N)=O | CC(C)([CH-]S(C)(=O)=O)C(N)=O | 1491.8 |
| carbamoyl | CC(C)(CC(N)=O)C(N)=O | CC(C)([CH-]C(N)=O)C(N)=O | 1502.0 |
| cyano | CC(C)(CC#N)C(N)=O | CC(C)([CH-]C#N)C(N)=O | 1510.1 |